# Calculated electron affinities of radicals (isolated molecules, 298.15 K, ±1.8 kJ/mol)

radical,anion,electron affinity (kJ/mol)
[CH2]S(=O)CON=O,[CH2-]S(=O)CON=O,207
[NH]c1ccc(CON=O)cc1,[NH-]c1ccc(CON=O)cc1,197
O=C[CH]ON=O,O=C[CH-]ON=O,199